Electron affinities of radicals, calculated (gas phase, 298.15 K, ±0.5 kcal/mol)

radical: anion | electron affinity (kcal/mol)
CC#CC[C](O)C#N: CC#CC[C-](O)C#N | 27.4
CN(C)[CH]C(=O)Nc1cccc(N)c1: CN(C)[CH-]C(=O)Nc1cccc(N)c1 | 32.8
CN(C)CC(=O)Nc1cccc([NH])c1: CN(C)CC(=O)Nc1cccc([NH-])c1 | 40.5
C=COCC=Cc1ccc([NH])cc1: C=COCC=Cc1ccc([NH-])cc1 | 45.7
CC(C)[CH]S(=O)(=O)NCN: CC(C)[CH-]S(=O)(=O)NCN | 47.1
CS[CH]C(=O)OC(C)C[N+](=O)[O-]: CS[CH-]C(=O)OC(C)C[N+](=O)[O-] | 50.4
C=CC[SiH2][CH]C=O: C=CC[SiH2][CH-]C=O | 57.8
C=CCC(=O)C=C[CH]C(=O)O: C=CCC(=O)C=C[CH-]C(=O)O | 62.2
CN(C)CC(=O)[N]c1cccc(N)c1: CN(C)CC(=O)[N-]c1cccc(N)c1 | 62.8
C=C[CH]C(=O)C=CCC(=O)O: C=C[CH-]C(=O)C=CCC(=O)O | 67.1
CC#CCC([O])C#N: CC#CCC([O-])C#N | 69.6
CC(C)CS(=O)(=O)[N]CN: CC(C)CS(=O)(=O)[N-]CN | 74.0
C=CCC(=O)C=CCC([O])=O: C=CCC(=O)C=CCC(=O)[O-] | 91.1